Proton affinities (calculated, gas phase, 298.15 K, machine-learned potential, ±1.8 kJ/mol)

**C[Si](C)(C)C=S**

ion formed: atom | proton affinity (kJ/mol)
- C[Si](C)(C)C=[SH+]: S | 845

**Cc1ccc(C=S)cc1**

- Cc1ccc(C=[SH+])cc1: S | 876

**FC(F)(F)C=S**

- FC(F)(F)C=[SH+]: S | 721